# Calculated geometry (isolated molecules, Å, at the energy minimum)

## COC(=O)c1nc(C(=O)C[C@@H]2CC[C@H]3N[C@@H](C#N)CC[C@H]3C2)no1, C16H20N4O4

Rotational constants (GHz): 0.689, 0.078, 0.074

44
COC(=O)c1nc(C(=O)C[C@@H]2CC[C@H]3N[C@@H](C#N)CC[C@H]3C2)no1 C16H20N4O4
H 0.616 -1.373 0.536
N -3.608 -2.919 0.150
H -3.939 -3.359 -0.698
N -1.471 -5.703 0.304
H 0.367 -1.581 -1.923
C -2.143 -1.221 1.127
C 3.443 3.912 -0.271
H -0.983 -0.457 -1.889
C 3.903 5.033 -1.142
C -1.418 -2.379 -1.011
N 3.354 2.784 1.588
H 3.440 6.935 -2.875
C 0.061 -0.610 -0.017
N 2.634 2.941 -0.546
C 1.793 1.017 0.869
C -3.244 -3.927 1.133
H 1.750 0.241 -1.082
C -2.236 -4.916 0.670
H -2.444 -4.023 3.128
H -1.797 -2.813 -1.939
C -1.113 -0.130 0.836
H -3.025 -0.743 1.565
H -1.609 0.685 0.296
H -3.132 -1.143 -0.757
C 2.608 2.260 0.648
H -0.750 0.281 1.779
H 3.305 5.740 -4.198
H -4.143 -4.507 1.347
C 3.781 5.976 -3.255
O 3.915 3.892 0.978
O 3.386 4.924 -2.358
O 4.641 5.897 -0.755
C -2.767 -3.258 2.422
O 1.808 0.468 1.944
C -1.655 -2.257 2.137
H -0.772 -2.782 1.766
H -3.625 -2.739 2.851
C -2.602 -1.898 -0.166
C 1.014 0.534 -0.325
H -0.870 -3.170 -0.499
H -1.357 -1.758 3.060
H 0.485 1.385 -0.763
H 4.863 5.991 -3.357
C -0.465 -1.229 -1.309

## COC(=O)c1nc([C@@H](C)[C@@]2(C(C)C)CCCC[C@@H]2F)cnc1N, C17H26FN3O2

Rotational constants (GHz): 0.413, 0.168, 0.154

49
COC(=O)c1nc([C@@H](C)[C@@]2(C(C)C)CCCC[C@@H]2F)cnc1N C17H26FN3O2
H 3.804 0.949 1.553
C -0.400 -1.428 -0.023
H 3.060 -0.141 2.714
N -1.664 -1.115 -0.290
O -4.356 -1.856 -2.464
H -0.239 1.783 2.866
H 3.334 2.032 -0.239
H -0.411 0.893 -0.861
H 0.661 0.472 3.625
C 2.148 0.220 -0.358
H -3.178 -3.179 -3.314
H -1.686 -4.081 -3.557
H 0.539 -2.622 2.083
C -3.698 -1.368 -1.564
C 1.061 0.578 0.676
H 3.583 1.096 -1.699
H 3.395 1.522 3.160
C -1.648 -2.750 -2.042
N -0.372 -3.075 -1.772
H -0.535 -0.364 1.755
H 1.084 3.385 0.020
H -5.753 0.695 -0.248
H 1.385 -1.320 2.900
C 1.670 1.347 1.894
F -0.951 1.923 0.757
H -6.185 -0.899 -0.932
C -5.519 -0.043 -1.006
C 1.791 2.300 -1.707
H 1.808 2.375 1.553
H 1.683 -0.354 -1.165
H 2.893 -0.433 0.096
H 1.355 1.731 -2.534
O -4.169 -0.437 -0.743
H 2.258 3.184 -2.142
H -0.108 3.246 -1.257
C 0.283 -0.708 1.122
H -5.601 0.387 -2.001
C 1.118 -1.712 1.925
C 3.060 0.881 2.344
N -2.246 -3.432 -3.039
C 0.756 1.433 3.120
H 1.247 -2.715 -0.582
H 1.190 2.130 3.838
H 2.040 -1.992 1.417
C 2.821 1.434 -0.995
C 0.074 1.489 -0.085
C 0.688 2.710 -0.740
C -2.294 -1.748 -1.278
C 0.224 -2.426 -0.784